**Computed isomers of C13H24N2O2 (isolated molecules, 298.15 K, from a machine-learned potential, ±1.1 kJ/mol)**

isomer: ΔH relative to the lowest isomer listed (kJ/mol)
- C1COCN[C@@H](CO[C@@H]2C[C@H]3CCN[C@H]3C2)C1: 0.0
- C1COCN[C@@H](CO[C@@H]2C[C@@H]3CCN[C@@H]3C2)C1: 8.1
- C1COCN[C@@H](CO[C@@H]2C[C@@H]3CCN[C@H]3C2)C1: 45.4
- C1COCN[C@@H](CO[C@@H]2C[C@H]3CCN[C@@H]3C2)C1: 47.1